## Computed conformers (gas phase, atoms numbered as in the SMILES, hydrogens last, machine-learned potential, ±0.1 kcal/mol)

### CC(=O)CC(=O)OCOc1ccccc1

| conformer | shape | relative energy (kcal/mol) |
| --- | --- | --- |
| 1 | C1-C2-C4-C5 -175°; C2-C4-C5-O6 -101°; C4-C5-O7-C8 -173°; C5-O7-C8-O9 173°; O7-C8-O9-C10 -78° | 0.00 |
| 2 | C1-C2-C4-C5 -65°; C2-C4-C5-O6 0°; C4-C5-O7-C8 176°; C5-O7-C8-O9 -81°; O7-C8-O9-C10 -76° | 0.92 |
| 3 | C1-C2-C4-C5 -102°; C2-C4-C5-O6 -119°; C4-C5-O7-C8 -169°; C5-O7-C8-O9 166°; O7-C8-O9-C10 -72° | 1.06 |
| 4 | C1-C2-C4-C5 -106°; C2-C4-C5-O6 -126°; C4-C5-O7-C8 -171°; C5-O7-C8-O9 171°; O7-C8-O9-C10 -74° | 1.08 |
| 5 | C1-C2-C4-C5 70°; C2-C4-C5-O6 -4°; C4-C5-O7-C8 176°; C5-O7-C8-O9 -127°; O7-C8-O9-C10 74° | 1.18 |

### NC[C@H](COC(F)(F)F)[C@H]1CO1

| conformer | shape | relative energy (kcal/mol) |
| --- | --- | --- |
| 1 | H13-N1-C2-C3 164°; N1-C2-C3-C4 -63°; C2-C3-C4-O5 -66°; C3-C4-O5-C6 180°; C4-O5-C6-F7 -60° | 0.00 |
| 2 | H13-N1-C2-C3 171°; N1-C2-C3-C4 -63°; C2-C3-C4-O5 174°; C3-C4-O5-C6 -179°; C4-O5-C6-F7 60° | 0.04 |
| 3 | H13-N1-C2-C3 -55°; N1-C2-C3-C4 -162°; C2-C3-C4-O5 179°; C3-C4-O5-C6 177°; C4-O5-C6-F7 -61°; hydrogen bond N1-H···O12 2.25 Å | 0.78 |
| 4 | H13-N1-C2-C3 -89°; N1-C2-C3-C4 58°; C2-C3-C4-O5 171°; C3-C4-O5-C6 173°; C4-O5-C6-F7 58° | 0.86 |
| 5 | H13-N1-C2-C3 -154°; N1-C2-C3-C4 -62°; C2-C3-C4-O5 176°; C3-C4-O5-C6 174°; C4-O5-C6-F7 178° | 1.18 |

### Nc1cnccc1C=O

| conformer | shape | relative energy (kcal/mol) |
| --- | --- | --- |
| 1 | H10-N1-C2-C3 -14°; C6-C7-C8-O9 179°; hydrogen bond N1-H···O9 2.00 Å | 0.00 |
| 2 | H10-N1-C2-C3 17°; C6-C7-C8-O9 -8° | 5.88 |

### FC(F)(C[C@@]12CCCC[C@H]1CCCC2)c1cncnc1

| conformer | shape | relative energy (kcal/mol) |
| --- | --- | --- |
| 1 | F1-C2-C4-C5 180°; C2-C4-C5-C6 50°; F1-C2-C15-C16 -45° | 0.00 |
| 2 | F1-C2-C4-C5 -47°; C2-C4-C5-C6 75°; F1-C2-C15-C16 -34° | 0.03 |
| 3 | F1-C2-C4-C5 -74°; C2-C4-C5-C6 50°; F1-C2-C15-C16 -161° | 0.14 |
| 4 | F1-C2-C4-C5 45°; C2-C4-C5-C6 41°; F1-C2-C15-C16 -144° | 0.64 |

### CC(=O)Oc1ccc(F)cn1

| conformer | shape | relative energy (kcal/mol) |
| --- | --- | --- |
| 1 | C1-C2-O4-C5 -177°; C2-O4-C5-C6 -73° | 0.00 |
| 2 | C1-C2-O4-C5 21°; C2-O4-C5-C6 -137° | 3.02 |

### COc1ccc(COP(OC)OC)cc1

| conformer | shape | relative energy (kcal/mol) |
| --- | --- | --- |
| 1 | C1-O2-C3-C4 0°; C5-C6-C7-O8 120°; C6-C7-O8-P9 -95°; C7-O8-P9-O10 45°; O8-P9-O10-C11 84° | 0.00 |
| 2 | C1-O2-C3-C4 179°; C5-C6-C7-O8 -60°; C6-C7-O8-P9 -98°; C7-O8-P9-O10 45°; O8-P9-O10-C11 85° | 0.02 |
| 3 | C1-O2-C3-C4 -180°; C5-C6-C7-O8 119°; C6-C7-O8-P9 -94°; C7-O8-P9-O10 -53°; O8-P9-O10-C11 178° | 0.09 |
| 4 | C1-O2-C3-C4 0°; C5-C6-C7-O8 -102°; C6-C7-O8-P9 87°; C7-O8-P9-O10 -132°; O8-P9-O10-C11 72° | 0.37 |
| 5 | C1-O2-C3-C4 0°; C5-C6-C7-O8 -100°; C6-C7-O8-P9 -177°; C7-O8-P9-O10 178°; O8-P9-O10-C11 -44° | 1.22 |